# Calculated geometry and vibrations of COC[C@@H]1C[C@H]1/C=C\C=O, C8H12O2 (gas phase, Å, at the energy minimum)

22
COC[C@@H]1C[C@H]1/C=C\C=O
H -0.065 -1.994 1.874
O 1.822 -0.107 -0.953
C 2.874 0.402 -1.740
H -2.468 0.233 -1.548
H -0.633 -0.351 -0.674
H -3.960 0.366 1.187
H -1.884 -0.285 2.172
C -0.659 -0.430 0.401
H 2.700 0.407 0.837
H 0.818 -2.074 0.272
C -3.325 0.406 -0.877
C 0.268 -1.480 0.985
H 2.738 1.469 -1.938
O -4.396 0.750 -1.337
C 1.754 0.540 0.296
C -1.924 -0.166 1.093
C -3.099 0.201 0.553
H 0.508 0.416 2.074
H 3.839 0.258 -1.246
C 0.624 -0.038 1.099
H 1.601 1.617 0.152
H 2.868 -0.140 -2.681

Vibrational wavenumbers, cm⁻¹: 41, 60, 80, 132, 154, 159, 205, 233, 286, 334, 371, 426, 453, 600, 664, 764, 813, 857, 897, 922, 974, 1002, 1024, 1054, 1066, 1072, 1105, 1116, 1137, 1170, 1189, 1191, 1230, 1242, 1273, 1280, 1318, 1398, 1422, 1436, 1466, 1483, 1501, 1504, 1513, 1529, 1675, 1735, 2961, 2972, 2999, 3005, 3056, 3131, 3145, 3151, 3162, 3191, 3215, 3250
Zero-point energy: 489.2 kJ/mol
Entropy at 298.15 K (vibrations below 60 cm^-1 counted as 60): 436.7 J/(mol K)
Rotational constants (GHz): 2.280, 0.584, 0.498